Reaction thermochemistry, computed (isolated molecules, 298.15 K, ±0.8 kcal/mol):

reaction: type | ΔH (kcal/mol)
c1ccc(Oc2ccno2)cc1 + nitric acid (O[N+](=O)[O-]) → O=[N+]([O-])c1ccccc1Oc1ccno1 + water (O): nitration of the aromatic ring with nitric acid | -23.4
c1ccc(Oc2ccno2)cc1 + nitric acid (O[N+](=O)[O-]) → O=[N+]([O-])c1cccc(Oc2ccno2)c1 + water (O): nitration of the aromatic ring with nitric acid | -28.5
c1ccc(Oc2ccno2)cc1 + chlorine (ClCl) → Clc1cnoc1Oc1ccccc1 + hydrogen chloride (Cl): chlorination of the aromatic ring | -23.0
c1ccc(Oc2ccno2)cc1 + chlorine (ClCl) → Clc1ccccc1Oc1ccno1 + hydrogen chloride (Cl): chlorination of the aromatic ring | -27.3